# Computed geometry of O=[N+]([O-])/C=C/OC(F)(F)F, C3H2F3NO3 (isolated molecules, Å, at the energy minimum)

Rotational constants (GHz): 3.861, 0.562, 0.536

12
C3H2F3NO3
O -2.467 -1.166 -0.427
N -2.047 -0.439 -1.317
O -2.624 -0.201 -2.368
C -0.765 0.207 -1.144
C -0.080 -0.023 -0.030
O 1.130 0.582 0.136
C 1.774 0.289 1.299
F 1.060 0.654 2.357
F 2.911 0.943 1.294
F 2.016 -1.012 1.408
H -0.464 0.837 -1.961
H -0.444 -0.673 0.752